**Vibrations, computed (gas phase, harmonic)**

COCCNC(C)=O, C5H11NO2:

Harmonic vibrations (cm^-1): 10, 57, 69, 106, 129, 232, 235, 309, 347, 448, 484, 554, 623, 641, 816, 910, 973, 1015, 1059, 1066, 1130, 1146, 1177, 1191, 1229, 1266, 1278, 1315, 1394, 1408, 1428, 1480, 1482, 1485, 1496, 1500, 1512, 1525, 1561, 1746, 2988, 3000, 3030, 3056, 3057, 3065, 3138, 3140, 3143, 3150, 3659
Zero-point energy: 432 kJ/mol
Entropy at 298.15 K (vibrations below 60 cm^-1 counted as 60): 413.1 J/(mol K)
Rotational constants (GHz): 4.380, 0.940, 0.847

Fc1ccc([C@@H](Cl)CBr)cc1, C8H7BrClF:

Harmonic vibrations (cm^-1): 30, 43, 114, 141, 179, 202, 256, 351, 410, 419, 436, 523, 540, 640, 664, 710, 738, 788, 828, 847, 855, 930, 958, 976, 1034, 1068, 1112, 1160, 1179, 1219, 1228, 1271, 1277, 1320, 1324, 1383, 1455, 1482, 1555, 1647, 1661, 3109, 3118, 3183, 3186, 3188, 3219, 3220
Zero-point energy: 342 kJ/mol
Entropy at 298.15 K (vibrations below 60 cm^-1 counted as 60): 433.3 J/(mol K)
Rotational constants (GHz): 0.848, 0.424, 0.316

O/N=C\c1nnoc1C#C[C@@H]1NCCS1, C8H8N4O2S:

Harmonic vibrations (cm^-1): 17, 33, 40, 53, 96, 133, 176, 181, 206, 263, 302, 346, 416, 419, 443, 488, 524, 549, 574, 587, 634, 678, 692, 718, 732, 742, 848, 854, 888, 901, 948, 957, 968, 1006, 1048, 1065, 1136, 1176, 1188, 1202, 1220, 1254, 1303, 1332, 1335, 1353, 1374, 1404, 1443, 1489, 1497, 1503, 1619, 1696, 2315, 3062, 3069, 3080, 3121, 3134, 3211, 3509, 3826
Zero-point energy: 433 kJ/mol
Entropy at 298.15 K (vibrations below 60 cm^-1 counted as 60): 498.2 J/(mol K)
Rotational constants (GHz): 1.139, 0.280, 0.232

COC(=O)c1ccc2cc[nH]c2c1, C10H9NO2:

Harmonic vibrations (cm^-1): 48, 87, 141, 153, 172, 238, 295, 297, 329, 390, 407, 430, 517, 584, 595, 618, 679, 735, 761, 786, 789, 820, 844, 877, 911, 913, 931, 976, 1027, 1088, 1109, 1128, 1152, 1186, 1218, 1229, 1249, 1296, 1328, 1358, 1384, 1445, 1478, 1490, 1496, 1509, 1542, 1547, 1617, 1671, 1769, 3064, 3145, 3176, 3192, 3203, 3224, 3254, 3272, 3693
Zero-point energy: 454 kJ/mol
Entropy at 298.15 K (vibrations below 60 cm^-1 counted as 60): 427.3 J/(mol K)
Rotational constants (GHz): 2.578, 0.436, 0.374

O=S(=O)(c1ncc(C#Cc2nnco2)[nH]1)[C@@H]1CC[C@@H]2NCN[C@H]21, C13H14N6O3S:

Harmonic vibrations (cm^-1): 13, 15, 26, 41, 57, 78, 85, 100, 116, 128, 161, 194, 204, 226, 232, 274, 301, 344, 359, 383, 401, 434, 464, 486, 523, 543, 560, 579, 621, 635, 643, 649, 652, 675, 711, 719, 755, 765, 837, 856, 866, 878, 906, 927, 958, 965, 972, 974, 988, 994, 1011, 1023, 1030, 1041, 1080, 1101, 1136, 1137, 1147, 1161, 1182, 1188, 1189, 1200, 1218, 1236, 1244, 1249, 1270, 1289, 1296, 1306, 1335, 1347, 1364, 1378, 1388, 1389, 1411, 1425, 1442, 1452, 1455, 1465, 1491, 1515, 1541, 1550, 1551, 1621, 2305, 2957, 2974, 3004, 3070, 3072, 3083, 3086, 3121, 3139, 3268, 3300, 3526, 3565, 3624
Zero-point energy: 743 kJ/mol
Entropy at 298.15 K (vibrations below 60 cm^-1 counted as 60): 615.5 J/(mol K)
Rotational constants (GHz): 0.620, 0.086, 0.080

O=S(=O)(c1ncc(C#Cc2nnco2)[nH]1)[C@@H]1CC[C@H]2NCN[C@@H]12, C13H14N6O3S:

Harmonic vibrations (cm^-1): 10, 14, 26, 39, 55, 67, 94, 119, 132, 145, 172, 195, 215, 221, 259, 274, 302, 358, 374, 383, 414, 437, 462, 492, 511, 548, 560, 575, 630, 636, 649, 652, 674, 677, 714, 719, 764, 818, 843, 856, 864, 869, 898, 937, 955, 959, 964, 974, 986, 994, 998, 1012, 1038, 1041, 1083, 1101, 1117, 1135, 1145, 1147, 1153, 1182, 1189, 1191, 1197, 1240, 1244, 1262, 1284, 1296, 1300, 1318, 1333, 1340, 1349, 1364, 1373, 1382, 1386, 1411, 1430, 1442, 1465, 1482, 1498, 1509, 1534, 1541, 1551, 1619, 2304, 2995, 3039, 3041, 3061, 3070, 3081, 3113, 3120, 3131, 3268, 3300, 3500, 3537, 3627
Zero-point energy: 744 kJ/mol
Entropy at 298.15 K (vibrations below 60 cm^-1 counted as 60): 609.9 J/(mol K)
Rotational constants (GHz): 0.594, 0.087, 0.081